A relaxed molecule: calculated positions (Å); atoms in no particular order

28
C12H12F3N
H 1.032 -0.511 1.137
C 0.604 2.869 -2.742
C 1.377 2.546 -1.627
H -1.292 -4.044 2.631
H 0.333 -4.498 3.160
F 2.209 3.764 -4.205
C 0.104 -0.928 0.768
H 2.256 3.130 -1.393
H -1.345 -2.517 1.127
C -0.409 -2.077 1.493
H -1.768 0.482 -2.465
H 0.133 -3.001 5.136
C -0.540 -0.424 -0.299
H -1.493 -2.543 4.631
H -1.462 -0.906 -0.609
C -0.753 -3.340 4.603
C -0.401 -3.691 3.167
H 1.623 1.244 0.042
C -0.528 2.128 -3.045
C -0.884 1.061 -2.230
C 1.017 1.482 -0.821
H -1.161 -4.208 5.118
H -1.125 2.381 -3.908
C 1.036 4.015 -3.606
F 0.152 4.286 -4.570
C -0.122 0.717 -1.112
F 1.204 5.135 -2.893
N 0.203 -2.549 2.506

SMILES: CC/N=C/C=C/c1ccc(C(F)(F)F)cc1